# Computed proton affinity by substituent (isolated molecules, 298.15 K, from a machine-learned potential, ±3 kJ/mol)

substituent: molecule; product; proton affinity (kJ/mol)
fluoro: Fc1nc2ccc(Cc3ccccc3)cc2[nH]1; Fc1[nH]c2cc(Cc3ccccc3)ccc2[nH+]1; 926.7
formyl: O=Cc1nc2ccc(Cc3ccccc3)cc2[nH]1; O=Cc1[nH]c2cc(Cc3ccccc3)ccc2[nH+]1; 929.7
hydroxy: Oc1nc2ccc(Cc3ccccc3)cc2[nH]1; Oc1[nH]c2cc(Cc3ccccc3)ccc2[nH+]1; 944.1
chloro: Clc1nc2ccc(Cc3ccccc3)cc2[nH]1; Clc1[nH]c2cc(Cc3ccccc3)ccc2[nH+]1; 944.7
mercapto: Sc1nc2ccc(Cc3ccccc3)cc2[nH]1; Sc1[nH]c2cc(Cc3ccccc3)ccc2[nH+]1; 959.7
methoxy: COc1nc2ccc(Cc3ccccc3)cc2[nH]1; COc1[nH]c2cc(Cc3ccccc3)ccc2[nH+]1; 961.8
H: c1ccc(Cc2ccc3nc[nH]c3c2)cc1; c1ccc(Cc2ccc3[nH+]c[nH]c3c2)cc1; 966.8
methylthio: CSc1nc2ccc(Cc3ccccc3)cc2[nH]1; CSc1[nH]c2cc(Cc3ccccc3)ccc2[nH+]1; 971.9
vinyl: C=Cc1nc2ccc(Cc3ccccc3)cc2[nH]1; C=Cc1[nH]c2cc(Cc3ccccc3)ccc2[nH+]1; 978.5
hydroxymethyl: OCc1nc2ccc(Cc3ccccc3)cc2[nH]1; OCc1[nH]c2cc(Cc3ccccc3)ccc2[nH+]1; 980.4
methyl: Cc1nc2ccc(Cc3ccccc3)cc2[nH]1; Cc1[nH]c2cc(Cc3ccccc3)ccc2[nH+]1; 983.7
aminomethyl: NCc1nc2ccc(Cc3ccccc3)cc2[nH]1; NCc1[nH]c2cc(Cc3ccccc3)ccc2[nH+]1; 993.1